Computed bond dissociation enthalpy by substituent (isolated molecules, 298.15 K, ±2 kJ/mol)

substituent: molecule | product | bond dissociation enthalpy (kJ/mol)
hydroxy: Oc1c[nH]c(S)n1 | OC1=C[N]C(S)=N1 + [H] | 333
nitro: O=[N+]([O-])c1c[nH]c(S)n1 | O=[N+]([O-])C1=C[N]C(S)=N1 + [H] | 378
cyclopropyl: Sc1nc(C2CC2)c[nH]1 | SC1=NC(C2CC2)=C[N]1 + [H] | 342
bromo: Sc1nc(Br)c[nH]1 | SC1=NC(Br)=C[N]1 + [H] | 354
acetyl: CC(=O)c1c[nH]c(S)n1 | CC(=O)C1=C[N]C(S)=N1 + [H] | 369
vinyl: C=Cc1c[nH]c(S)n1 | C=CC1=C[N]C(S)=N1 + [H] | 350
carboxy: O=C(O)c1c[nH]c(S)n1 | O=C(O)C1=C[N]C(S)=N1 + [H] | 375
amino: Nc1c[nH]c(S)n1 | NC1=C[N]C(S)=N1 + [H] | 319
isopropyl: CC(C)c1c[nH]c(S)n1 | CC(C)C1=C[N]C(S)=N1 + [H] | 358
tert-butyl: CC(C)(C)c1c[nH]c(S)n1 | CC(C)(C)C1=C[N]C(S)=N1 + [H] | 359
benzyl: Sc1nc(Cc2ccccc2)c[nH]1 | SC1=NC(Cc2ccccc2)=C[N]1 + [H] | 355
methylthio: CSc1c[nH]c(S)n1 | CSC1=C[N]C(S)=N1 + [H] | 332
fluoro: Fc1c[nH]c(S)n1 | FC1=C[N]C(S)=N1 + [H] | 349
cyano: N#Cc1c[nH]c(S)n1 | N#CC1=C[N]C(S)=N1 + [H] | 373
methoxy: COc1c[nH]c(S)n1 | COC1=C[N]C(S)=N1 + [H] | 326
aminomethyl: NCc1c[nH]c(S)n1 | NCC1=C[N]C(S)=N1 + [H] | 359
ethynyl: C#Cc1c[nH]c(S)n1 | C#CC1=C[N]C(S)=N1 + [H] | 357
dimethylamino: CN(C)c1c[nH]c(S)n1 | CN(C)C1=C[N]C(S)=N1 + [H] | 312
chloro: Sc1nc(Cl)c[nH]1 | SC1=NC(Cl)=C[N]1 + [H] | 353
trifluoromethyl: FC(F)(F)c1c[nH]c(S)n1 | FC(F)(F)C1=C[N]C(S)=N1 + [H] | 379
carbamoyl: NC(=O)c1c[nH]c(S)n1 | NC(=O)C1=C[N]C(S)=N1 + [H] | 370
acetoxy: CC(=O)Oc1c[nH]c(S)n1 | CC(=O)OC1=C[N]C(S)=N1 + [H] | 352
phenyl: Sc1nc(-c2ccccc2)c[nH]1 | SC1=NC(c2ccccc2)=C[N]1 + [H] | 347
methoxycarbonyl: COC(=O)c1c[nH]c(S)n1 | COC(=O)C1=C[N]C(S)=N1 + [H] | 372
formyl: O=Cc1c[nH]c(S)n1 | O=CC1=C[N]C(S)=N1 + [H] | 372
ethyl: CCc1c[nH]c(S)n1 | CCC1=C[N]C(S)=N1 + [H] | 358
hydroxymethyl: OCc1c[nH]c(S)n1 | OCC1=C[N]C(S)=N1 + [H] | 358
H: Sc1ncc[nH]1 | SC1=NC=C[N]1 + [H] | 365
methylsulfonyl: CS(=O)(=O)c1c[nH]c(S)n1 | CS(=O)(=O)C1=C[N]C(S)=N1 + [H] | 378
acetamido: CC(=O)Nc1c[nH]c(S)n1 | CC(=O)NC1=C[N]C(S)=N1 + [H] | 343

aminomethyl: NCC1CCN(C(=O)O)C1 | NCC1C[CH]N(C(=O)O)C1 + [H] | 387
methoxycarbonyl: COC(=O)C1CCN(C(=O)O)C1 | COC(=O)C1C[CH]N(C(=O)O)C1 + [H] | 389
carbamoyl: NC(=O)C1CCN(C(=O)O)C1 | NC(=O)C1C[CH]N(C(=O)O)C1 + [H] | 388
formyl: O=CC1CCN(C(=O)O)C1 | O=CC1C[CH]N(C(=O)O)C1 + [H] | 390
ethyl: CCC1CCN(C(=O)O)C1 | CCC1C[CH]N(C(=O)O)C1 + [H] | 387
mercapto: O=C(O)N1CCC(S)C1 | O=C(O)N1[CH]CC(S)C1 + [H] | 388
acetyl: CC(=O)C1CCN(C(=O)O)C1 | CC(=O)C1C[CH]N(C(=O)O)C1 + [H] | 389
methylsulfonyl: CS(=O)(=O)C1CCN(C(=O)O)C1 | CS(=O)(=O)C1C[CH]N(C(=O)O)C1 + [H] | 386
H: O=C(O)N1CCCC1 | O=C(O)N1[CH]CCC1 + [H] | 387
acetoxy: CC(=O)OC1CCN(C(=O)O)C1 | CC(=O)OC1C[CH]N(C(=O)O)C1 + [H] | 389
trifluoromethyl: O=C(O)N1CCC(C(F)(F)F)C1 | O=C(O)N1[CH]CC(C(F)(F)F)C1 + [H] | 388
acetamido: CC(=O)NC1CCN(C(=O)O)C1 | CC(=O)NC1C[CH]N(C(=O)O)C1 + [H] | 386
benzyl: O=C(O)N1CCC(Cc2ccccc2)C1 | O=C(O)N1[CH]CC(Cc2ccccc2)C1 + [H] | 387
amino: NC1CCN(C(=O)O)C1 | NC1C[CH]N(C(=O)O)C1 + [H] | 390
cyano: N#CC1CCN(C(=O)O)C1 | N#CC1C[CH]N(C(=O)O)C1 + [H] | 388
methoxy: COC1CCN(C(=O)O)C1 | COC1C[CH]N(C(=O)O)C1 + [H] | 391
hydroxymethyl: O=C(O)N1CCC(CO)C1 | O=C(O)N1[CH]CC(CO)C1 + [H] | 387
fluoro: O=C(O)N1CCC(F)C1 | O=C(O)N1[CH]CC(F)C1 + [H] | 391
cyclopropyl: O=C(O)N1CCC(C2CC2)C1 | O=C(O)N1[CH]CC(C2CC2)C1 + [H] | 389
vinyl: C=CC1CCN(C(=O)O)C1 | C=CC1C[CH]N(C(=O)O)C1 + [H] | 387
nitro: O=C(O)N1CCC([N+](=O)[O-])C1 | O=C(O)N1[CH]CC([N+](=O)[O-])C1 + [H] | 391
chloro: O=C(O)N1CCC(Cl)C1 | O=C(O)N1[CH]CC(Cl)C1 + [H] | 392
dimethylamino: CN(C)C1CCN(C(=O)O)C1 | CN(C)C1C[CH]N(C(=O)O)C1 + [H] | 386
methylthio: CSC1CCN(C(=O)O)C1 | CSC1C[CH]N(C(=O)O)C1 + [H] | 389
isopropyl: CC(C)C1CCN(C(=O)O)C1 | CC(C)C1C[CH]N(C(=O)O)C1 + [H] | 386
phenyl: O=C(O)N1CCC(c2ccccc2)C1 | O=C(O)N1[CH]CC(c2ccccc2)C1 + [H] | 387
methyl: CC1CCN(C(=O)O)C1 | CC1C[CH]N(C(=O)O)C1 + [H] | 387
bromo: O=C(O)N1CCC(Br)C1 | O=C(O)N1[CH]CC(Br)C1 + [H] | 391
tert-butyl: CC(C)(C)C1CCN(C(=O)O)C1 | CC(C)(C)C1C[CH]N(C(=O)O)C1 + [H] | 387
carboxy: O=C(O)C1CCN(C(=O)O)C1 | O=C(O)C1C[CH]N(C(=O)O)C1 + [H] | 390
hydroxy: O=C(O)N1CCC(O)C1 | O=C(O)N1[CH]CC(O)C1 + [H] | 388
ethynyl: C#CC1CCN(C(=O)O)C1 | C#CC1C[CH]N(C(=O)O)C1 + [H] | 387